# Conformers (computed, gas phase, atoms numbered as in the SMILES, hydrogens last, ±0.4 kJ/mol)

## C[C@H]1CNC[C@H](O)[C@H](C(N)=O)[C@@H]1[Si](C)(C)C[C@H](N)NN

| conformer | shape | relative energy (kJ/mol) |
| --- | --- | --- |
| 1 | C5-C6-O7-H31 52°; C6-C8-C9-N10 57°; C8-C9-N10-H33 -175°; C8-C12-Si13-C14 133°; C12-Si13-C16-C17 165°; hydrogen bond N10-H···O7 2.12 Å | 0.0 |
| 2 | C5-C6-O7-H31 165°; C6-C8-C9-N10 30°; C8-C9-N10-H33 3°; C8-C12-Si13-C14 6°; C12-Si13-C16-C17 -166°; hydrogen bond N10-H···O7 2.01 Å | 3.2 |
| 3 | C5-C6-O7-H31 169°; C6-C8-C9-N10 160°; C8-C9-N10-H33 175°; C8-C12-Si13-C14 154°; C12-Si13-C16-C17 92°; hydrogen bond O7-H···O11 2.00 Å; hydrogen bond N18-H···N4 2.15 Å | 9.9 |
| 4 | C5-C6-O7-H31 -33°; C6-C8-C9-N10 -178°; C8-C9-N10-H33 -172°; C8-C12-Si13-C14 -92°; C12-Si13-C16-C17 -146°; hydrogen bond O7-H···N4 2.18 Å; hydrogen bond N19-H···O7 2.17 Å | 10.0 |
| 5 | C5-C6-O7-H31 -74°; C6-C8-C9-N10 -155°; C8-C9-N10-H33 13°; C8-C12-Si13-C14 1°; C12-Si13-C16-C17 -69°; hydrogen bond O7-H···O11 1.95 Å | 11.5 |

## C[C@H]1CNC[C@H](O)[C@@H](C(N)=O)[C@@H]1[Si](C)(C)C[C@H](N)NN

| conformer | shape | relative energy (kJ/mol) |
| --- | --- | --- |
| 1 | C5-C6-O7-H31 171°; C6-C8-C9-N10 -135°; C8-C9-N10-H33 -4°; C8-C12-Si13-C14 -175°; C12-Si13-C16-C17 -149°; hydrogen bond O7-H···O11 2.15 Å | 0.0 |
| 2 | C5-C6-O7-H31 166°; C6-C8-C9-N10 -117°; C8-C9-N10-H33 170°; C8-C12-Si13-C14 81°; C12-Si13-C16-C17 -82° | 1.7 |
| 3 | C5-C6-O7-H31 -77°; C6-C8-C9-N10 72°; C8-C9-N10-H33 -167°; C8-C12-Si13-C14 59°; C12-Si13-C16-C17 -155° | 9.2 |
| 4 | C5-C6-O7-H31 -55°; C6-C8-C9-N10 -103°; C8-C9-N10-H33 178°; C8-C12-Si13-C14 -166°; C12-Si13-C16-C17 76°; hydrogen bond N18-H···O11 2.21 Å | 9.2 |
| 5 | C5-C6-O7-H31 -45°; C6-C8-C9-N10 -58°; C8-C9-N10-H33 -14°; C8-C12-Si13-C14 38°; C12-Si13-C16-C17 -55°; hydrogen bond O7-H···N18 2.08 Å | 10.1 |

## CC(C)c1c(N)ccnc1N

| conformer | shape | relative energy (kJ/mol) |
| --- | --- | --- |
| 1 | C1-C2-C4-C5 -73°; C4-C5-N6-H19 161°; N9-C10-N11-H23 14° | 0.0 |
| 2 | C1-C2-C4-C5 -107°; C4-C5-N6-H19 34°; N9-C10-N11-H23 16° | 0.2 |
| 3 | C1-C2-C4-C5 -60°; C4-C5-N6-H19 28°; N9-C10-N11-H23 -142° | 0.8 |
| 4 | C1-C2-C4-C5 -120°; C4-C5-N6-H19 32°; N9-C10-N11-H23 -17° | 0.8 |

## S=C(Cc1ccco1)c1ccc(Cl)cc1

| conformer | shape | relative energy (kJ/mol) |
| --- | --- | --- |
| 1 | S1-C2-C3-C4 -105°; C2-C3-C4-C5 41°; S1-C2-C9-C10 -7° | 0.0 |
| 2 | S1-C2-C3-C4 -107°; C2-C3-C4-C5 38°; S1-C2-C9-C10 -4° | 0.1 |
| 3 | S1-C2-C3-C4 -114°; C2-C3-C4-C5 45°; S1-C2-C9-C10 6° | 0.2 |
| 4 | S1-C2-C3-C4 102°; C2-C3-C4-C5 -51°; S1-C2-C9-C10 8° | 0.2 |

## CS[C@H](C[P@](C)[C@@H]1C[C@H](C)C1)NCO

| conformer | shape | relative energy (kJ/mol) |
| --- | --- | --- |
| 1 | C1-S2-C3-C4 -75°; S2-C3-C4-P5 -176°; C3-C4-P5-C6 -58°; C4-P5-C7-C8 -76°; S2-C3-N12-C13 -61° | 0.0 |
| 2 | C1-S2-C3-C4 59°; S2-C3-C4-P5 145°; C3-C4-P5-C6 -88°; C4-P5-C7-C8 41°; S2-C3-N12-C13 -176° | 0.3 |
| 3 | C1-S2-C3-C4 53°; S2-C3-C4-P5 46°; C3-C4-P5-C6 163°; C4-P5-C7-C8 -91°; S2-C3-N12-C13 -172° | 4.2 |
| 4 | C1-S2-C3-C4 -75°; S2-C3-C4-P5 159°; C3-C4-P5-C6 -87°; C4-P5-C7-C8 40°; S2-C3-N12-C13 -66° | 5.1 |
| 5 | C1-S2-C3-C4 59°; S2-C3-C4-P5 65°; C3-C4-P5-C6 -97°; C4-P5-C7-C8 -77°; S2-C3-N12-C13 -166° | 8.0 |

## CS[C@H](C[P@](C)[C@@H]1C[C@@H](C)C1)NCO

| conformer | shape | relative energy (kJ/mol) |
| --- | --- | --- |
| 1 | C1-S2-C3-C4 62°; S2-C3-C4-P5 173°; C3-C4-P5-C6 -69°; C4-P5-C7-C8 164°; S2-C3-N12-C13 -80° | 0.0 |
| 2 | C1-S2-C3-C4 54°; S2-C3-C4-P5 43°; C3-C4-P5-C6 -177°; C4-P5-C7-C8 41°; S2-C3-N12-C13 -53° | 0.6 |
| 3 | C1-S2-C3-C4 40°; S2-C3-C4-P5 -179°; C3-C4-P5-C6 -58°; C4-P5-C7-C8 -77°; S2-C3-N12-C13 59° | 9.4 |
| 4 | C1-S2-C3-C4 60°; S2-C3-C4-P5 164°; C3-C4-P5-C6 -171°; C4-P5-C7-C8 -96°; S2-C3-N12-C13 -78° | 11.0 |
| 5 | C1-S2-C3-C4 -76°; S2-C3-C4-P5 153°; C3-C4-P5-C6 38°; C4-P5-C7-C8 178°; S2-C3-N12-C13 -70° | 12.5 |